## Acidities, computed (gas phase, 298.15 K, ±0.5 kcal/mol)

### CC(=O)CC(=O)C1CO1

ion formed	atom	deprotonation enthalpy (kcal/mol)
CC(=O)[CH-]C(=O)C1CO1	C	336.9
[CH2-]C(=O)CC(=O)C1CO1	C	356.5
CC(=O)CC(=O)[C-]1CO1	C	368.9

### O=C(CO)CC1CCC1

ion formed	atom	deprotonation enthalpy (kcal/mol)
O=C([CH-]C1CCC1)CO	C	355.4
O=C([CH-]O)CC1CCC1	C	360.4
O=C(C[O-])CC1CCC1	O	367.1